# Acidities, computed (gas phase, 298.15 K, from a machine-learned potential, ±0.02 eV)

## CC(=O)OC(CC(F)F)=NO

ion formed	atom	deprotonation enthalpy (eV)
CC(=O)OC(CC(F)F)=N[O-]	O	15.071
[CH2-]C(=O)OC(CC(F)F)=NO	C	15.381

## C#Cc1c[nH]c(N)n1

ion formed	atom	deprotonation enthalpy (eV)
C#Cc1c[n-]c(N)n1	N	14.774
C#Cc1c[nH]c([NH-])n1	N	15.473
[C-]#Cc1c[nH]c(N)n1	C	16.388

## CC(=O)OCS(=O)(=O)NCCO

ion formed	atom	deprotonation enthalpy (eV)
CC(=O)OCS(=O)(=O)[N-]CCO	N	14.570
[CH2-]C(=O)OCS(=O)(=O)NCCO	C	14.862
CC(=O)O[CH-]S(=O)(=O)NCCO	C	15.532

## COCN(C)C(=O)C[N+](=O)[O-]

ion formed	atom	deprotonation enthalpy (eV)
COCN(C)C(=O)[CH-][N+](=O)[O-]	C	14.556

## N#CC1CN(C#N)CCO1

ion formed	atom	deprotonation enthalpy (eV)
N#C[C-]1CN(C#N)CCO1	C	15.488

## CC(=O)OC(CN)Cc1ccc(N)cc1

ion formed	atom	deprotonation enthalpy (eV)
CC(=O)OC(CN)Cc1ccc([NH-])cc1	N	15.739
[CH2-]C(=O)OC(CN)Cc1ccc(N)cc1	C	15.863
CC(=O)OC(C[NH-])Cc1ccc(N)cc1	N	16.744

## CC(C)(CC1CC1)C(=O)O

ion formed	atom	deprotonation enthalpy (eV)
CC(C)(CC1CC1)C(=O)[O-]	O	14.871

## O=[N+]([O-])COCOCCl

ion formed	atom	deprotonation enthalpy (eV)
O=[N+]([O-])[CH-]OCOCCl	C	15.174